## Reaction energies (computed, isolated molecules, 298.15 K, machine-learned potential, ±0.04 eV)

| reaction | reaction enthalpy (eV) |
| --- | --- |
| COC(=O)c1c[nH]c2cc(S)ccc12 + ClCl ⇌ O=C(OCCl)c1c[nH]c2cc(S)ccc12 + Cl | -1.181 |
| COC(=O)c1c[nH]c2cc(S)ccc12 + ClCl ⇌ COC(=O)c1c(Cl)[nH]c2cc(S)ccc12 + Cl | -1.108 |